**Enthalpies of isomers, computed (gas phase, 298.15 K)**

C10H18N6OSi (±0.03 eV):

isomer: enthalpy above the lowest of these (eV)
- C[Si](C)(C)n1cc([C@](O)(NN)c2cnc[nH]2)cn1: 0.093
- CC(=O)N[C@]1([Si](C)(C)C)NCc2ncnnc2N1: 0.000

C8H15NO2 (±0.009 eV):

- N[C@](O)(CC1CCC1)[C@@H]1CO1: 0.002
- N[C@](O)(CC1CCC1)[C@H]1CO1: 0.000